## Computed enthalpies of homolysis of CN1CCOC(N)C1 (gas phase, 298.15 K, ±1.9 kJ/mol)

bond	radicals formed	enthalpy of homolysis (kJ/mol)
N-H	CN1CCOC([NH])C1 + [H]	430
C-H	CN1C[CH]OC(N)C1 + [H]	406
C-H	CN1CCO[C](N)C1 + [H]	400
C-H	[CH2]N1CCOC(N)C1 + [H]	390
C-H	CN1[CH]COC(N)C1 + [H]	389
C-H	CN1[CH]C(N)OCC1 + [H]	388
C-N	CN1C[CH]OCC1 + [NH2]	381
C-N	[CH3] + NC1C[N]CCO1	337